Isomers of C4H9NO, computed (isolated molecules, 298.15 K, ±0.16 kcal/mol)

isomer: ΔH relative to the lowest isomer listed (kcal/mol)
CC/N=C\OC: 4.4
CC/N=C/OC: 0.0